# Isomers (computed, isolated molecules, 298.15 K)

## C13H17BN4O5 (±1.4 kJ/mol)

isomer,relative enthalpy (kJ/mol)
Cc1nc(C[C@H](CO)OB(O)c2conn2)nc2c1C[C@H](O)C2,4.3
Cc1nc(C[C@H](CO)OB(O)c2conn2)nc2c1C[C@@H](O)C2,0.0

## C14H13NO2 (±1.1 kJ/mol)

isomer,relative enthalpy (kJ/mol)
CC(=O)O/C(=C/c1ccc(C#N)cc1)C1CC1,2.6
CC(=O)O/C(=C\c1ccc(C#N)cc1)C1CC1,0.0

## C13H19N (±3 kJ/mol)

isomer,relative enthalpy (kJ/mol)
CN(C)[C@H](c1ccccc1)C1CCC1,152.8
C=C(C)[C@H](CN)Cc1ccc(C)cc1,70.2
c1[nH]cc2c1CCCC[C@H]1CCC[C@H]21,33.2
CC(C)(C)CC(=N)Cc1ccccc1,32.5
CC(C)(C)c1cc2c(cc1N)CCC2,0.0

## C7H10O2 (±1.7 kJ/mol)

isomer,relative enthalpy (kJ/mol)
C=C(C)[C@H]1C=CCOO1,279.6
C#CCO/C=C/CCO,199.7
C#CCOCCC(C)=O,134.5
CC(C)[C@H]1C=C1C(=O)O,86.9
C=CC[C@H]1O[C@@H]1C(C)=O,78.3
C=CCC(=O)/C=C/OC,62.0
C=COC/C=C/C(C)=O,57.1
CC#C[C@H](CC)C(=O)O,0.0

## C14H14N4O3S2 (±4 kJ/mol)

isomer,relative enthalpy (kJ/mol)
C[C@H](/C=N/O)c1csc(NS(=O)(=O)c2cnc3c[nH]cc3c2)c1,279.5
N#Cc1nc(OCNS(=O)(=O)c2ccc3c(c2)CCCC3)ns1,104.5
C[C@H](Nc1nsc(O)n1)c1ccc2cc(S(N)(=O)=O)ccc2c1,0.0

## C9H15NO2 (±0.9 kJ/mol)

isomer,relative enthalpy (kJ/mol)
C=C(C)CN(C)/C=C\OC(C)=O,5.0
C=C(C)CN(C)/C=C/OC(C)=O,0.0

## C17H15N3OS (±4 kJ/mol)

isomer,relative enthalpy (kJ/mol)
Nc1ccccc1Sc1ccc([C@H](O)c2cccnc2)nc1,5.9
O[C@H](c1cnc2c(c1)CSCC2)c1cnc2cccnc2c1,0.0

## C9H9NO2 (±0.9 kJ/mol)

isomer,relative enthalpy (kJ/mol)
C=C/C=C(/C(N)=O)C(=O)C#CC,9.2
C=C/C=C(\C(N)=O)C(=O)C#CC,0.0